**Deprotonation enthalpies (calculated, isolated molecules, 298.15 K, ±2 kJ/mol)**

CCc1nc(C(F)(F)F)c[nH]1:

ion formed,atom,deprotonation enthalpy (kJ/mol)
CCc1nc(C(F)(F)F)c[n-]1,N,1407

CCc1nc(C2CC2)c[nH]1:

ion formed,atom,deprotonation enthalpy (kJ/mol)
CCc1nc(C2CC2)c[n-]1,N,1462

CCc1nc(CN)c[nH]1:

ion formed,atom,deprotonation enthalpy (kJ/mol)
CCc1nc(CN)c[n-]1,N,1451
CCc1nc(C[NH-])c[nH]1,N,1660

CCc1nc(Cc2ccccc2)c[nH]1:

ion formed,atom,deprotonation enthalpy (kJ/mol)
CCc1nc(Cc2ccccc2)c[n-]1,N,1451

CCc1nc(F)c[nH]1:

ion formed,atom,deprotonation enthalpy (kJ/mol)
CCc1nc(F)c[n-]1,N,1440

CCc1nc(N(C)C)c[nH]1:

ion formed,atom,deprotonation enthalpy (kJ/mol)
CCc1nc(N(C)C)c[n-]1,N,1465